Isomers, calculated (isolated molecules, 298.15 K)

C9H14N4 (±0.02 eV):

isomer: ΔH relative to the lowest isomer listed (eV)
- C1CN[C@@H]2Cc3n[nH]nc3C[C@H]2C1: 0.335
- CNCc1cccnc1/C=C\NN: 1.524
- c1cc(NCC2CCCC2)nnn1: 1.646
- C(=C\[C@@H]1CCCNC1)/c1cn[nH]n1: 1.258
- C(=N\C1CCCCC1)/c1ncn[nH]1: 0.167
- c1cc(NC[C@@H]2CCCN2)ncn1: 0.000

C7H12O2 (±0.008 eV):

- C=CC/C=C(/O)COC: 0.074
- C=CC/C=C(\O)COC: 0.000

C7H12O2 (±0.008 eV):

- C[C@@H]1CC[C@H](C(=O)O)C1: 0.001
- C[C@@H]1CC[C@@H](C(=O)O)C1: 0.000

C10H16FN5O3S (±0.04 eV):

- NS(=O)(=O)c1ncnn1[C@@H](F)C(=O)N1CCCCCC1: 0.000
- O=S(=O)(Nc1cncnc1NO)[C@@H]1CC[C@H](NCF)C1: 1.156
- COc1nc(C)c(N(O)CNN/C=N/O)c(SC)c1F: 4.188